# Conformers, calculated (isolated molecules, atoms numbered as in the SMILES, hydrogens last, ±0.1 kcal/mol)

## CC[C@@]1(CC(C)C)O[C@H]2OCC[C@@H]2[C@@H]1C(F)(F)F

conformer: shape | energy above the lowest (kcal/mol)
1: C1-C2-C3-C4 55°; C2-C3-C4-C5 49°; C3-C4-C5-C6 -172°; C13-C14-C15-F16 179° | 0.00
2: C1-C2-C3-C4 -174°; C2-C3-C4-C5 72°; C3-C4-C5-C6 -145°; C13-C14-C15-F16 -53° | 0.79
3: C1-C2-C3-C4 -177°; C2-C3-C4-C5 58°; C3-C4-C5-C6 -101°; C13-C14-C15-F16 64° | 1.10
4: C1-C2-C3-C4 -68°; C2-C3-C4-C5 -52°; C3-C4-C5-C6 -148°; C13-C14-C15-F16 62° | 2.49
5: C1-C2-C3-C4 54°; C2-C3-C4-C5 155°; C3-C4-C5-C6 -88°; C13-C14-C15-F16 -53° | 2.54

## O=C[C@@H](/C=C/[C@@H]1CO1)Oc1ccccc1

1: O1-C2-C3-C4 84°; C2-C3-C4-C5 116°; C4-C5-C6-C7 -150°; C2-C3-O9-C10 69°; C3-O9-C10-C11 1° | 0.00
2: O1-C2-C3-C4 88°; C2-C3-C4-C5 114°; C4-C5-C6-C7 71°; C2-C3-O9-C10 68°; C3-O9-C10-C11 -177° | 0.29
3: O1-C2-C3-C4 75°; C2-C3-C4-C5 112°; C4-C5-C6-C7 68°; C2-C3-O9-C10 160°; C3-O9-C10-C11 -173° | 0.41
4: O1-C2-C3-C4 98°; C2-C3-C4-C5 -110°; C4-C5-C6-C7 69°; C2-C3-O9-C10 70°; C3-O9-C10-C11 -179° | 1.29

## O=C[C@@H](/C=C/[C@H]1CO1)Oc1ccccc1

1: O1-C2-C3-C4 70°; C2-C3-C4-C5 118°; C4-C5-C6-C7 156°; C2-C3-O9-C10 156°; C3-O9-C10-C11 11° | 0.00
2: O1-C2-C3-C4 88°; C2-C3-C4-C5 114°; C4-C5-C6-C7 -69°; C2-C3-O9-C10 70°; C3-O9-C10-C11 0° | 0.17
3: O1-C2-C3-C4 81°; C2-C3-C4-C5 109°; C4-C5-C6-C7 -70°; C2-C3-O9-C10 161°; C3-O9-C10-C11 4° | 0.34
4: O1-C2-C3-C4 63°; C2-C3-C4-C5 -96°; C4-C5-C6-C7 -69°; C2-C3-O9-C10 166°; C3-O9-C10-C11 -2° | 1.42

## O=C[C@@H](/C=C\[C@@H]1CO1)Oc1ccccc1

1: O1-C2-C3-C4 62°; C2-C3-C4-C5 -102°; C4-C5-C6-C7 60°; C2-C3-O9-C10 165°; C3-O9-C10-C11 174° | 0.00
2: O1-C2-C3-C4 98°; C2-C3-C4-C5 -78°; C4-C5-C6-C7 -142°; C2-C3-O9-C10 71°; C3-O9-C10-C11 1° | 1.21
3: O1-C2-C3-C4 73°; C2-C3-C4-C5 -86°; C4-C5-C6-C7 -85°; C2-C3-O9-C10 166°; C3-O9-C10-C11 1° | 2.30

## O=C[C@@H](/C=C\[C@H]1CO1)Oc1ccccc1

1: O1-C2-C3-C4 91°; C2-C3-C4-C5 -77°; C4-C5-C6-C7 145°; C2-C3-O9-C10 69°; C3-O9-C10-C11 2° | 0.00
2: O1-C2-C3-C4 74°; C2-C3-C4-C5 -81°; C4-C5-C6-C7 148°; C2-C3-O9-C10 167°; C3-O9-C10-C11 -179° | 0.07
3: O1-C2-C3-C4 79°; C2-C3-C4-C5 106°; C4-C5-C6-C7 123°; C2-C3-O9-C10 166°; C3-O9-C10-C11 2° | 0.65
4: O1-C2-C3-C4 93°; C2-C3-C4-C5 97°; C4-C5-C6-C7 141°; C2-C3-O9-C10 70°; C3-O9-C10-C11 -179° | 1.36
5: O1-C2-C3-C4 88°; C2-C3-C4-C5 88°; C4-C5-C6-C7 -118°; C2-C3-O9-C10 63°; C3-O9-C10-C11 8° | 2.91

## N#CCC[C@@H](Br)c1ccco1

1: C2-C3-C4-C5 -58°; C3-C4-C5-Br6 179°; C4-C5-C7-C8 130° | 0.00
2: C2-C3-C4-C5 58°; C3-C4-C5-Br6 62°; C4-C5-C7-C8 134° | 0.10
3: C2-C3-C4-C5 -179°; C3-C4-C5-Br6 177°; C4-C5-C7-C8 134° | 1.14
4: C2-C3-C4-C5 176°; C3-C4-C5-Br6 62°; C4-C5-C7-C8 134° | 1.16
5: C2-C3-C4-C5 73°; C3-C4-C5-Br6 173°; C4-C5-C7-C8 129° | 1.52